**Bond lengths and angles (calculated, isolated molecules, atoms numbered as in the SMILES, hydrogens last)**

C#Cc1ncccc1C1CC1

{"bond": "C1#C2", "length_angstrom": 1.206}
{"bond": "C2-C3", "length_angstrom": 1.436}
{"bond": "C3:N4", "length_angstrom": 1.340}
{"bond": "N4:C5", "length_angstrom": 1.332}
{"bond": "C5:C6", "length_angstrom": 1.389}
{"bond": "C6:C7", "length_angstrom": 1.388}
{"bond": "C7:C8", "length_angstrom": 1.390}
{"bond": "C8-C9", "length_angstrom": 1.485}
{"bond": "C9-C10", "length_angstrom": 1.506}
{"bond": "C10-C11", "length_angstrom": 1.503}
{"bond": "C8:C3", "length_angstrom": 1.407}
{"bond": "C11-C9", "length_angstrom": 1.501}
{"bond": "C1-H12", "length_angstrom": 1.061}
{"bond": "C5-H13", "length_angstrom": 1.082}
{"bond": "C6-H14", "length_angstrom": 1.080}
{"bond": "C7-H15", "length_angstrom": 1.081}
{"bond": "C9-H16", "length_angstrom": 1.082}
{"bond": "C10-H17", "length_angstrom": 1.079}
{"bond": "C10-H18", "length_angstrom": 1.080}
{"bond": "C11-H19", "length_angstrom": 1.079}
{"bond": "C11-H20", "length_angstrom": 1.079}

{"angle": "C1-C2-C3", "value_degrees": 178.5}
{"angle": "C2-C3-N4", "value_degrees": 116.5}
{"angle": "C2-C3-C8", "value_degrees": 119.5}
{"angle": "N4-C3-C8", "value_degrees": 124.0}
{"angle": "C3-N4-C5", "value_degrees": 117.4}
{"angle": "N4-C5-C6", "value_degrees": 123.5}
{"angle": "C5-C6-C7", "value_degrees": 118.5}
{"angle": "C6-C7-C8", "value_degrees": 119.7}
{"angle": "C7-C8-C9", "value_degrees": 123.0}
{"angle": "C7-C8-C3", "value_degrees": 116.9}
{"angle": "C9-C8-C3", "value_degrees": 120.1}
{"angle": "C8-C9-C10", "value_degrees": 119.5}
{"angle": "C8-C9-C11", "value_degrees": 121.2}
{"angle": "C10-C9-C11", "value_degrees": 60.0}

O/N=C/[C@@H]1CCO[C@H]1/C=C\[C@@H]1CC[C@H]2N[C@@H](O)S[C@H]2C1

{"bond": "O1-N2", "length_angstrom": 1.404}
{"bond": "N2=C3", "length_angstrom": 1.273}
{"bond": "C3-C4", "length_angstrom": 1.490}
{"bond": "C4-C5", "length_angstrom": 1.532}
{"bond": "C5-C6", "length_angstrom": 1.518}
{"bond": "C6-O7", "length_angstrom": 1.426}
{"bond": "O7-C8", "length_angstrom": 1.436}
{"bond": "C8-C9", "length_angstrom": 1.493}
{"bond": "C9=C10", "length_angstrom": 1.336}
{"bond": "C10-C11", "length_angstrom": 1.501}
{"bond": "C11-C12", "length_angstrom": 1.536}
{"bond": "C12-C13", "length_angstrom": 1.526}
{"bond": "C13-C14", "length_angstrom": 1.523}
{"bond": "C14-N15", "length_angstrom": 1.461}
{"bond": "N15-C16", "length_angstrom": 1.445}
{"bond": "C16-O17", "length_angstrom": 1.400}
{"bond": "C16-S18", "length_angstrom": 1.851}
{"bond": "S18-C19", "length_angstrom": 1.815}
{"bond": "C19-C20", "length_angstrom": 1.529}
{"bond": "C8-C4", "length_angstrom": 1.532}
{"bond": "C20-C11", "length_angstrom": 1.536}
{"bond": "C19-C14", "length_angstrom": 1.543}
{"bond": "O1-H21", "length_angstrom": 0.960}
{"bond": "C3-H22", "length_angstrom": 1.088}
{"bond": "C4-H23", "length_angstrom": 1.095}
{"bond": "C5-H24", "length_angstrom": 1.091}
{"bond": "C5-H25", "length_angstrom": 1.088}
{"bond": "C6-H26", "length_angstrom": 1.094}
{"bond": "C6-H27", "length_angstrom": 1.088}
{"bond": "C8-H28", "length_angstrom": 1.090}
{"bond": "C9-H29", "length_angstrom": 1.085}
{"bond": "C10-H30", "length_angstrom": 1.085}
{"bond": "C11-H31", "length_angstrom": 1.089}
{"bond": "C12-H32", "length_angstrom": 1.090}
{"bond": "C12-H33", "length_angstrom": 1.095}
{"bond": "C13-H34", "length_angstrom": 1.090}
{"bond": "C13-H35", "length_angstrom": 1.091}
{"bond": "C14-H36", "length_angstrom": 1.092}
{"bond": "N15-H37", "length_angstrom": 1.016}
{"bond": "C16-H38", "length_angstrom": 1.090}
{"bond": "O17-H39", "length_angstrom": 0.961}
{"bond": "C19-H40", "length_angstrom": 1.090}
{"bond": "C20-H41", "length_angstrom": 1.093}
{"bond": "C20-H42", "length_angstrom": 1.091}

{"angle": "O1-N2-C3", "value_degrees": 110.5}
{"angle": "N2-C3-C4", "value_degrees": 120.9}
{"angle": "C3-C4-C5", "value_degrees": 114.0}
{"angle": "C3-C4-C8", "value_degrees": 115.7}
{"angle": "C5-C4-C8", "value_degrees": 101.7}
{"angle": "C4-C5-C6", "value_degrees": 100.8}
{"angle": "C5-C6-O7", "value_degrees": 106.0}
{"angle": "C6-O7-C8", "value_degrees": 110.4}
{"angle": "O7-C8-C9", "value_degrees": 108.8}
{"angle": "O7-C8-C4", "value_degrees": 105.1}
{"angle": "C9-C8-C4", "value_degrees": 113.2}
{"angle": "C8-C9-C10", "value_degrees": 127.4}
{"angle": "C9-C10-C11", "value_degrees": 127.1}
{"angle": "C10-C11-C12", "value_degrees": 111.7}

CO/C(CC#N)=N/CC=O

{"bond": "C1-O2", "length_angstrom": 1.429}
{"bond": "O2-C3", "length_angstrom": 1.341}
{"bond": "C3-C4", "length_angstrom": 1.517}
{"bond": "C4-C5", "length_angstrom": 1.462}
{"bond": "C5#N6", "length_angstrom": 1.156}
{"bond": "C3=N7", "length_angstrom": 1.264}
{"bond": "N7-C8", "length_angstrom": 1.439}
{"bond": "C8-C9", "length_angstrom": 1.509}
{"bond": "C9=O10", "length_angstrom": 1.206}
{"bond": "C1-H11", "length_angstrom": 1.087}
{"bond": "C1-H12", "length_angstrom": 1.087}
{"bond": "C1-H13", "length_angstrom": 1.084}
{"bond": "C4-H14", "length_angstrom": 1.089}
{"bond": "C4-H15", "length_angstrom": 1.087}
{"bond": "C8-H16", "length_angstrom": 1.098}
{"bond": "C8-H17", "length_angstrom": 1.091}
{"bond": "C9-H18", "length_angstrom": 1.104}

{"angle": "C1-O2-C3", "value_degrees": 115.4}
{"angle": "O2-C3-C4", "value_degrees": 109.4}
{"angle": "O2-C3-N7", "value_degrees": 121.3}
{"angle": "C4-C3-N7", "value_degrees": 129.3}
{"angle": "C3-C4-C5", "value_degrees": 112.5}
{"angle": "C4-C5-N6", "value_degrees": 179.2}
{"angle": "C3-N7-C8", "value_degrees": 120.3}
{"angle": "N7-C8-C9", "value_degrees": 114.7}
{"angle": "C8-C9-O10", "value_degrees": 124.8}

CS(=O)(=O)[C@@H]1NC(=O)[C@@H]1CF

{"bond": "C1-S2", "length_angstrom": 1.761}
{"bond": "S2=O3", "length_angstrom": 1.435}
{"bond": "S2=O4", "length_angstrom": 1.433}
{"bond": "S2-C5", "length_angstrom": 1.800}
{"bond": "C5-N6", "length_angstrom": 1.449}
{"bond": "N6-C7", "length_angstrom": 1.375}
{"bond": "C7=O8", "length_angstrom": 1.196}
{"bond": "C7-C9", "length_angstrom": 1.544}
{"bond": "C9-C10", "length_angstrom": 1.504}
{"bond": "C10-F11", "length_angstrom": 1.396}
{"bond": "C9-C5", "length_angstrom": 1.558}
{"bond": "C1-H12", "length_angstrom": 1.087}
{"bond": "C1-H13", "length_angstrom": 1.088}
{"bond": "C1-H14", "length_angstrom": 1.086}
{"bond": "C5-H15", "length_angstrom": 1.090}
{"bond": "N6-H16", "length_angstrom": 1.008}
{"bond": "C9-H17", "length_angstrom": 1.089}
{"bond": "C10-H18", "length_angstrom": 1.085}
{"bond": "C10-H19", "length_angstrom": 1.088}

{"angle": "C1-S2-O3", "value_degrees": 108.9}
{"angle": "C1-S2-O4", "value_degrees": 109.1}
{"angle": "C1-S2-C5", "value_degrees": 103.9}
{"angle": "O3-S2-O4", "value_degrees": 119.7}
{"angle": "O3-S2-C5", "value_degrees": 104.8}
{"angle": "O4-S2-C5", "value_degrees": 109.2}
{"angle": "S2-C5-N6", "value_degrees": 109.5}
{"angle": "S2-C5-C9", "value_degrees": 120.5}
{"angle": "N6-C5-C9", "value_degrees": 88.0}
{"angle": "C5-N6-C7", "value_degrees": 95.5}
{"angle": "N6-C7-O8", "value_degrees": 133.4}
{"angle": "N6-C7-C9", "value_degrees": 91.2}
{"angle": "O8-C7-C9", "value_degrees": 135.4}
{"angle": "C7-C9-C10", "value_degrees": 115.9}

c1cc(C2CC2)nc(C2CC2)n1

{"bond": "C1:C2", "length_angstrom": 1.384}
{"bond": "C2:C3", "length_angstrom": 1.392}
{"bond": "C3-C4", "length_angstrom": 1.474}
{"bond": "C4-C5", "length_angstrom": 1.511}
{"bond": "C5-C6", "length_angstrom": 1.490}
{"bond": "C3:N7", "length_angstrom": 1.338}
{"bond": "N7:C8", "length_angstrom": 1.336}
{"bond": "C8-C9", "length_angstrom": 1.475}
{"bond": "C9-C10", "length_angstrom": 1.509}
{"bond": "C10-C11", "length_angstrom": 1.491}
{"bond": "C8:N12", "length_angstrom": 1.339}
{"bond": "N12:C1", "length_angstrom": 1.332}
{"bond": "C6-C4", "length_angstrom": 1.511}
{"bond": "C11-C9", "length_angstrom": 1.511}
{"bond": "C1-H13", "length_angstrom": 1.083}
{"bond": "C2-H14", "length_angstrom": 1.080}
{"bond": "C4-H15", "length_angstrom": 1.080}
{"bond": "C5-H16", "length_angstrom": 1.079}
{"bond": "C5-H17", "length_angstrom": 1.079}
{"bond": "C6-H18", "length_angstrom": 1.079}
{"bond": "C6-H19", "length_angstrom": 1.079}
{"bond": "C9-H20", "length_angstrom": 1.078}
{"bond": "C10-H21", "length_angstrom": 1.079}
{"bond": "C10-H22", "length_angstrom": 1.079}
{"bond": "C11-H23", "length_angstrom": 1.079}
{"bond": "C11-H24", "length_angstrom": 1.079}

{"angle": "C2-C1-N12", "value_degrees": 122.8}
{"angle": "C1-C2-C3", "value_degrees": 117.0}
{"angle": "C2-C3-C4", "value_degrees": 121.5}
{"angle": "C2-C3-N7", "value_degrees": 121.0}
{"angle": "C4-C3-N7", "value_degrees": 117.5}
{"angle": "C3-C4-C5", "value_degrees": 118.6}
{"angle": "C3-C4-C6", "value_degrees": 118.5}
{"angle": "C5-C4-C6", "value_degrees": 59.1}
{"angle": "C4-C5-C6", "value_degrees": 60.5}
{"angle": "C5-C6-C4", "value_degrees": 60.5}
{"angle": "C3-N7-C8", "value_degrees": 117.3}
{"angle": "N7-C8-C9", "value_degrees": 116.5}
{"angle": "N7-C8-N12", "value_degrees": 126.0}
{"angle": "C9-C8-N12", "value_degrees": 117.5}

C=CC[C@@]12N[C@](F)(C(F)F)C[C@@]1(OC(F)(F)F)CCCS2

{"bond": "C1=C2", "length_angstrom": 1.333}
{"bond": "C2-C3", "length_angstrom": 1.499}
{"bond": "C3-C4", "length_angstrom": 1.552}
{"bond": "C4-N5", "length_angstrom": 1.452}
{"bond": "N5-C6", "length_angstrom": 1.416}
{"bond": "C6-F7", "length_angstrom": 1.417}
{"bond": "C6-C8", "length_angstrom": 1.522}
{"bond": "C8-F9", "length_angstrom": 1.352}
{"bond": "C8-F10", "length_angstrom": 1.349}
{"bond": "C6-C11", "length_angstrom": 1.535}
{"bond": "C11-C12", "length_angstrom": 1.533}
{"bond": "C12-O13", "length_angstrom": 1.452}
{"bond": "O13-C14", "length_angstrom": 1.334}
{"bond": "C14-F15", "length_angstrom": 1.343}
{"bond": "C14-F16", "length_angstrom": 1.321}
{"bond": "C14-F17", "length_angstrom": 1.344}
{"bond": "C12-C18", "length_angstrom": 1.518}
{"bond": "C18-C19", "length_angstrom": 1.538}
{"bond": "C19-C20", "length_angstrom": 1.528}
{"bond": "C20-S21", "length_angstrom": 1.817}
{"bond": "C12-C4", "length_angstrom": 1.551}
{"bond": "S21-C4", "length_angstrom": 1.815}
{"bond": "C1-H22", "length_angstrom": 1.082}
{"bond": "C1-H23", "length_angstrom": 1.081}
{"bond": "C2-H24", "length_angstrom": 1.083}
{"bond": "C3-H25", "length_angstrom": 1.090}
{"bond": "C3-H26", "length_angstrom": 1.088}
{"bond": "N5-H27", "length_angstrom": 1.011}
{"bond": "C8-H28", "length_angstrom": 1.089}
{"bond": "C11-H29", "length_angstrom": 1.083}
{"bond": "C11-H30", "length_angstrom": 1.088}
{"bond": "C18-H31", "length_angstrom": 1.090}
{"bond": "C18-H32", "length_angstrom": 1.090}
{"bond": "C19-H33", "length_angstrom": 1.086}
{"bond": "C19-H34", "length_angstrom": 1.092}
{"bond": "C20-H35", "length_angstrom": 1.089}
{"bond": "C20-H36", "length_angstrom": 1.089}

{"angle": "C1-C2-C3", "value_degrees": 123.6}
{"angle": "C2-C3-C4", "value_degrees": 111.6}
{"angle": "C3-C4-N5", "value_degrees": 111.2}
{"angle": "C3-C4-C12", "value_degrees": 112.4}
{"angle": "C3-C4-S21", "value_degrees": 110.3}
{"angle": "N5-C4-C12", "value_degrees": 100.0}
{"angle": "N5-C4-S21", "value_degrees": 112.1}
{"angle": "C12-C4-S21", "value_degrees": 110.5}
{"angle": "C4-N5-C6", "value_degrees": 108.2}
{"angle": "N5-C6-F7", "value_degrees": 112.4}
{"angle": "N5-C6-C8", "value_degrees": 112.3}
{"angle": "N5-C6-C11", "value_degrees": 106.0}
{"angle": "F7-C6-C8", "value_degrees": 102.6}
{"angle": "F7-C6-C11", "value_degrees": 108.3}